Dissociation curves of CCO (ethanol) and CC(=O)O (acetic acid), O···H, computed (gas phase, molecules kept rigid in the shapes that they have in contact, zero with the same shapes far apart, ±0.004 eV)

{"distance_angstrom": 1.36, "energy_ev": -0.177}
{"distance_angstrom": 1.56, "energy_ev": -0.464}
{"distance_angstrom": 1.76, "energy_ev": -0.525}
{"distance_angstrom": 1.96, "energy_ev": -0.492}
{"distance_angstrom": 2.16, "energy_ev": -0.427}
{"distance_angstrom": 2.46, "energy_ev": -0.322}
{"distance_angstrom": 2.76, "energy_ev": -0.234}
{"distance_angstrom": 3.26, "energy_ev": -0.136}
{"distance_angstrom": 3.76, "energy_ev": -0.080}
{"distance_angstrom": 4.76, "energy_ev": -0.031}
{"distance_angstrom": 5.76, "energy_ev": -0.014}
{"distance_angstrom": 7.76, "energy_ev": -0.004}